Calculated conformers (gas phase, atoms numbered as in the SMILES, hydrogens last, from a machine-learned potential, ±0.004 eV):

CC(=C=O)OC(F)(F)F

conformer	shape	ΔE (eV)
1	C1-C2-O5-C6 -97°; C2-O5-C6-F7 176°	0.000
2	C1-C2-O5-C6 179°; C2-O5-C6-F7 60°	0.139

C#C/C=C/C=C\C=C/Cc1ccccc1

conformer	shape	ΔE (eV)
1	C3-C4-C5-C6 -180°; C5-C6-C7-C8 178°; C7-C8-C9-C10 -111°; C8-C9-C10-C11 -123°	0.000
2	C3-C4-C5-C6 179°; C5-C6-C7-C8 -180°; C7-C8-C9-C10 112°; C8-C9-C10-C11 121°	0.000
3	C3-C4-C5-C6 -180°; C5-C6-C7-C8 -180°; C7-C8-C9-C10 -117°; C8-C9-C10-C11 62°	0.001
4	C3-C4-C5-C6 175°; C5-C6-C7-C8 -52°; C7-C8-C9-C10 -128°; C8-C9-C10-C11 65°	0.094

C#C/C=C/C=C\C=C\Cc1ccccc1

conformer	shape	ΔE (eV)
1	C3-C4-C5-C6 -180°; C5-C6-C7-C8 180°; C7-C8-C9-C10 0°; C8-C9-C10-C11 88°	0.000
2	C3-C4-C5-C6 179°; C5-C6-C7-C8 -180°; C7-C8-C9-C10 -119°; C8-C9-C10-C11 70°	0.020
3	C3-C4-C5-C6 -175°; C5-C6-C7-C8 44°; C7-C8-C9-C10 116°; C8-C9-C10-C11 113°	0.136
4	C3-C4-C5-C6 -175°; C5-C6-C7-C8 43°; C7-C8-C9-C10 2°; C8-C9-C10-C11 -92°	0.147

COc1noc(S)n1

conformer	shape	ΔE (eV)
1	C1-O2-C3-N4 1°; O5-C6-S7-H12 2°	0.000
2	C1-O2-C3-N4 0°; O5-C6-S7-H12 -180°	0.000
3	C1-O2-C3-N4 -179°; O5-C6-S7-H12 0°	0.069
4	C1-O2-C3-N4 179°; O5-C6-S7-H12 179°	0.081

C=C[C@@H](N=C=O)B(O)O

conformer	shape	ΔE (eV)
1	C1-C2-C3-N4 124°; C2-C3-N4-C5 -43°; C2-C3-B7-O8 -121°; C3-B7-O8-H14 -1°; C3-B7-O9-H15 180°; hydrogen bond O8-H···N4 2.24 Å	0.000
2	C1-C2-C3-N4 130°; C2-C3-N4-C5 -33°; C2-C3-B7-O8 -137°; C3-B7-O8-H14 3°; C3-B7-O9-H15 -6°; hydrogen bond O8-H···N4 2.27 Å	0.051
3	C1-C2-C3-N4 -13°; C2-C3-N4-C5 -174°; C2-C3-B7-O8 -27°; C3-B7-O8-H14 2°; C3-B7-O9-H15 175°	0.053

C=C[C@@H](O/C=C/F)c1ccc(OC)cc1

conformer	shape	ΔE (eV)
1	C1-C2-C3-O4 0°; C2-C3-O4-C5 -166°; C3-O4-C5-C6 -4°; C2-C3-C8-C9 99°; C10-C11-O12-C13 0°	0.000
2	C1-C2-C3-O4 -3°; C2-C3-O4-C5 -175°; C3-O4-C5-C6 138°; C2-C3-C8-C9 116°; C10-C11-O12-C13 0°	0.012
3	C1-C2-C3-O4 -135°; C2-C3-O4-C5 -170°; C3-O4-C5-C6 142°; C2-C3-C8-C9 107°; C10-C11-O12-C13 1°	0.016
4	C1-C2-C3-O4 124°; C2-C3-O4-C5 -172°; C3-O4-C5-C6 142°; C2-C3-C8-C9 98°; C10-C11-O12-C13 178°	0.035
5	C1-C2-C3-O4 133°; C2-C3-O4-C5 -75°; C3-O4-C5-C6 3°; C2-C3-C8-C9 89°; C10-C11-O12-C13 179°	0.042